**Vibrations (calculated, isolated molecules, harmonic)**

**PCc1ccco1, C5H7OP**

Harmonic vibrations (cm^-1): 60, 120, 169, 306, 340, 593, 609, 656, 685, 737, 743, 810, 873, 883, 900, 940, 974, 1030, 1102, 1120, 1165, 1186, 1233, 1277, 1292, 1424, 1453, 1551, 1638, 2413, 2427, 3056, 3114, 3257, 3268, 3293
Zero-point energy: 66.8 kcal/mol
Entropy at 298.15 K (vibrations below 60 cm^-1 counted as 60): 352.0 J/(mol K)
Rotational constants (GHz): 5.899, 1.268, 1.161

**PCc1ccncc1, C6H8NP**

Harmonic vibrations (cm^-1): 45, 107, 181, 259, 339, 383, 486, 558, 665, 672, 679, 754, 814, 831, 879, 900, 973, 978, 1003, 1009, 1090, 1104, 1117, 1166, 1228, 1241, 1271, 1273, 1369, 1447, 1470, 1531, 1609, 1646, 2408, 2415, 3057, 3109, 3170, 3170, 3187, 3190
Zero-point energy: 78.3 kcal/mol
Entropy at 298.15 K (vibrations below 60 cm^-1 counted as 60): 365.1 J/(mol K)
Rotational constants (GHz): 4.245, 0.984, 0.892

**c1ccc([P@H]CC2CC2)cc1, C10H13P**

Harmonic vibrations (cm^-1): 28, 37, 72, 117, 173, 253, 258, 343, 387, 402, 410, 497, 626, 660, 700, 708, 732, 759, 786, 827, 848, 863, 870, 907, 930, 962, 989, 1005, 1007, 1017, 1046, 1047, 1074, 1098, 1109, 1131, 1145, 1173, 1203, 1204, 1226, 1250, 1266, 1306, 1352, 1411, 1455, 1470, 1474, 1517, 1518, 1619, 1636, 2399, 3026, 3074, 3136, 3143, 3166, 3167, 3176, 3187, 3195, 3207, 3223, 3237
Zero-point energy: 126.1 kcal/mol
Entropy at 298.15 K (vibrations below 60 cm^-1 counted as 60): 431.3 J/(mol K)
Rotational constants (GHz): 1.613, 0.602, 0.531

**c1coc([P@H]CC2CC2)c1, C8H11OP**

Harmonic vibrations (cm^-1): 49, 62, 68, 150, 181, 237, 294, 346, 405, 457, 607, 641, 692, 758, 777, 792, 809, 833, 843, 869, 887, 898, 907, 921, 951, 995, 1025, 1051, 1079, 1096, 1106, 1140, 1146, 1187, 1202, 1224, 1240, 1248, 1256, 1405, 1410, 1465, 1474, 1506, 1516, 1598, 2400, 3034, 3090, 3142, 3146, 3157, 3228, 3241, 3256, 3266, 3286
Zero-point energy: 107.3 kcal/mol
Entropy at 298.15 K (vibrations below 60 cm^-1 counted as 60): 416.0 J/(mol K)
Rotational constants (GHz): 1.754, 0.879, 0.701